A relaxed molecule, calculated positions (Å). Atoms in the order of the SMILES, hydrogens last

15
C6H8S
C -1.941 0.763 -0.402
S -1.715 -1.015 -0.577
C 0.043 -1.158 -0.139
C 0.958 -0.363 -1.024
C 1.689 0.476 -0.268
C 1.322 0.295 1.144
C 0.371 -0.651 1.236
H -1.734 1.081 0.617
H -2.983 0.961 -0.638
H -1.303 1.306 -1.095
H 0.242 -2.230 -0.224
H 0.981 -0.471 -2.097
H 2.429 1.174 -0.627
H 1.757 0.843 1.965
H -0.116 -1.008 2.128

Bonds of each atom but hydrogen, with their lengths:
C1: S2 1.801, H8 1.087, H9 1.087, H10 1.087
S2: C1 1.801, C3 1.817
C3: S2 1.817, C4 1.501, C7 1.502, H11 1.094
C4: C3 1.501, C5 1.345, H12 1.079
C5: C4 1.345, C6 1.470, H13 1.079
C6: C5 1.470, C7 1.345, H14 1.079
C7: C3 1.502, C6 1.345, H15 1.077

Double bonds: C4=C5, C6=C7

SMILES: CSC1C=CC=C1